Geometry (calculated, gas phase, Å, at the energy minimum)

25
C10H12O3
H -0.2719 2.1070 1.2698
H -1.3173 -1.7908 0.5230
H 1.2021 3.4244 2.6729
C 1.1324 0.2242 -0.9110
H -2.6685 -3.3410 -3.0833
C -0.6370 -0.9584 0.4050
H 1.7599 0.2956 -1.7892
C 0.3269 1.1891 1.2496
H -1.6253 -2.3426 -4.1349
O -0.7055 -0.2392 -2.9441
H -2.9403 -1.5816 -3.2261
O -1.3286 -2.2166 -2.0830
C -0.5956 0.0100 1.3185
H 1.8556 2.0137 -0.1153
H 1.8563 0.3810 2.6186
C -0.6371 -1.0651 -2.0728
C 1.1985 1.2342 2.4838
O 0.5564 1.6681 3.6827
H 0.8248 -1.8852 -0.8185
C -2.1967 -2.3739 -3.2113
H 2.4804 2.5747 3.6843
C 0.2276 -0.9659 -0.8263
C 1.1749 1.1807 0.0138
H -1.2403 -0.0444 2.1868
C 1.5682 2.5022 3.1072
SMILES: COC(=O)[C@@H]1C=C[C@@H]([C@H]2CO2)C=C1